**Computed acidities of C=CCC(N)(N)O (gas phase, 298.15 K, ±0.019 eV)**

ion formed	atom	deprotonation enthalpy (eV)
C=CCC(N)(N)[O-]	O	15.854
C=CCC([NH-])(N)O	N	16.455